## Enthalpies of homolysis of COc1cccc2cc(C=O)[nH]c12 (calculated, isolated molecules, 298.15 K, ±0.6 kcal/mol)

bond: radicals formed; enthalpy of homolysis (kcal/mol)
C-H: COc1cccc2[c]c(C=O)[nH]c12 + hydrogen atom ([H]); 120.2
C-H: COc1cc[c]c2cc(C=O)[nH]c12 + hydrogen atom ([H]); 114.3
C-H: COc1[c]ccc2cc(C=O)[nH]c12 + hydrogen atom ([H]); 113.3
C-H: COc1c[c]cc2cc(C=O)[nH]c12 + hydrogen atom ([H]); 113.0
C-C: COc1cccc2c[c][nH]c12 + formyl radical ([CH]=O); 109.0
C-O: methoxy radical (C[O]) + O=Cc1cc2ccc[c]c2[nH]1; 103.1
C-H: [CH2]Oc1cccc2cc(C=O)[nH]c12 + hydrogen atom ([H]); 98.2
N-H: COc1cccc2c1[N]C(C=O)=C2 + hydrogen atom ([H]); 96.5
C-H: COc1cccc2cc([C]=O)[nH]c12 + hydrogen atom ([H]); 92.4
C-O: methyl radical ([CH3]) + [O]c1cccc2cc(C=O)[nH]c12; 59.3